Conformers (computed, gas phase, atoms numbered as in the SMILES, hydrogens last, ±0.1 kcal/mol)

**CO/C=C\[C@H](O)F**

{"conformer": "1", "shape": "C1-O2-C3-C4 -163°; C3-C4-C5-O6 26°; C4-C5-O6-H14 -36°", "relative_energy_kcal_per_mol": 0.00}
{"conformer": "2", "shape": "C1-O2-C3-C4 172°; C3-C4-C5-O6 -135°; C4-C5-O6-H14 176°", "relative_energy_kcal_per_mol": 0.72}
{"conformer": "3", "shape": "C1-O2-C3-C4 -175°; C3-C4-C5-O6 -109°; C4-C5-O6-H14 -43°", "relative_energy_kcal_per_mol": 0.96}
{"conformer": "4", "shape": "C1-O2-C3-C4 -168°; C3-C4-C5-O6 -100°; C4-C5-O6-H14 -41°", "relative_energy_kcal_per_mol": 0.98}
{"conformer": "5", "shape": "C1-O2-C3-C4 2°; C3-C4-C5-O6 -101°; C4-C5-O6-H14 -177°", "relative_energy_kcal_per_mol": 3.80}

14
CO/C=C\[C@H](O)F conformer 1, 0.00 kcal/mol
C 1.6694 -0.7604 1.3958
O 0.4288 -0.4745 0.7628
C 0.5077 -0.3482 -0.5908
C -0.4471 0.2324 -1.3155
C -1.7018 0.8493 -0.7759
O -1.6302 1.2954 0.5175
F -2.7185 -0.1051 -0.8911
H 1.4539 -0.9198 2.4464
H 2.1109 -1.6630 0.9728
H 2.3598 0.0753 1.2839
H 1.3907 -0.7808 -1.0468
H -0.3268 0.2229 -2.3881
H -2.0240 1.6885 -1.3879
H -1.0729 0.6881 1.0169

14
CO/C=C\[C@H](O)F conformer 2, 0.72 kcal/mol
C -0.5277 1.0869 2.2171
O -0.5108 0.3012 1.0357
C 0.2036 0.8462 0.0217
C 0.4630 0.1901 -1.1080
C 0.0106 -1.1985 -1.3648
O 1.0651 -1.9172 -1.8980
F -1.0306 -1.1864 -2.2947
H -1.1507 0.5604 2.9317
H 0.4782 1.1977 2.6236
H -0.9532 2.0719 2.0212
H 0.5488 1.8618 0.1792
H 1.0219 0.6833 -1.8880
H -0.4023 -1.6684 -0.4734
H 0.7840 -2.8289 -2.0034

14
CO/C=C\[C@H](O)F conformer 3, 0.96 kcal/mol
C 0.0726 0.3917 2.4800
O -0.2770 0.3255 1.1061
C 0.6658 -0.2441 0.3206
C 0.5472 -0.3047 -1.0052
C -0.6171 0.2435 -1.7543
O -1.4385 -0.7264 -2.2983
F -0.1182 1.0371 -2.7833
H -0.7661 0.8514 2.9907
H 0.2409 -0.6070 2.8848
H 0.9650 1.0013 2.6250
H 1.5254 -0.6598 0.8343
H 1.3355 -0.7732 -1.5773
H -1.2472 0.8764 -1.1378
H -0.8881 -1.4116 -2.6854

14
CO/C=C\[C@H](O)F conformer 4, 0.98 kcal/mol
C -2.2615 0.6620 0.7965
O -0.9372 0.6245 0.2870
C -0.4934 -0.6174 -0.0134
C 0.7894 -0.8690 -0.2723
C 1.8534 0.1730 -0.2204
O 2.2199 0.6702 -1.4571
F 2.9674 -0.4019 0.3823
H -2.5256 1.7087 0.8974
H -2.9543 0.1780 0.1067
H -2.3164 0.1757 1.7708
H -1.2476 -1.3956 -0.0528
H 1.0829 -1.8766 -0.5288
H 1.5664 1.0272 0.3850
H 2.2566 -0.0588 -2.0811

**CO/C=C/[C@H](O)OC**

{"conformer": "1", "shape": "C1-O2-C3-C4 0°; C3-C4-C5-O6 126°; C4-C5-O6-H15 -51°; C4-C5-O7-C8 -171°", "relative_energy_kcal_per_mol": 0.00}
{"conformer": "2", "shape": "C1-O2-C3-C4 -1°; C3-C4-C5-O6 -21°; C4-C5-O6-H15 -55°; C4-C5-O7-C8 -170°", "relative_energy_kcal_per_mol": 0.34}
{"conformer": "3", "shape": "C1-O2-C3-C4 0°; C3-C4-C5-O6 -105°; C4-C5-O6-H15 -49°; C4-C5-O7-C8 -171°", "relative_energy_kcal_per_mol": 1.00}
{"conformer": "4", "shape": "C1-O2-C3-C4 -1°; C3-C4-C5-O6 -6°; C4-C5-O6-H15 174°; C4-C5-O7-C8 58°", "relative_energy_kcal_per_mol": 1.26}
{"conformer": "5", "shape": "C1-O2-C3-C4 173°; C3-C4-C5-O6 125°; C4-C5-O6-H15 -49°; C4-C5-O7-C8 -171°", "relative_energy_kcal_per_mol": 2.10}

18
CO/C=C/[C@H](O)OC conformer 1, 0.00 kcal/mol
C 2.4886 -0.8196 -1.9504
O 2.2858 0.3999 -1.2627
C 1.1867 0.4602 -0.4810
C 0.2775 -0.5006 -0.2916
C -0.9205 -0.3100 0.5845
O -2.1105 -0.6164 -0.1108
O -0.9283 0.9968 1.0784
C -1.9118 1.1917 2.0787
H 3.4037 -0.7007 -2.5198
H 1.6565 -1.0267 -2.6257
H 2.5951 -1.6474 -1.2473
H 1.1053 1.4173 0.0100
H 0.3462 -1.4665 -0.7693
H -0.9177 -1.0169 1.4208
H -2.0841 -0.1223 -0.9355
H -2.9122 1.0109 1.6876
H -1.8263 2.2232 2.4056
H -1.7340 0.5273 2.9285

18
CO/C=C/[C@H](O)OC conformer 2, 0.34 kcal/mol
C -2.7807 -0.4636 -1.6072
O -2.2657 -1.5164 -0.8136
C -1.0621 -1.2884 -0.2463
C -0.3065 -0.1925 -0.3585
C 1.0238 -0.0844 0.3232
O 1.1659 -0.9623 1.4103
O 1.1640 1.2571 0.7083
C 2.4736 1.5548 1.1604
H -3.7435 -0.8017 -1.9742
H -2.1177 -0.2519 -2.4476
H -2.9070 0.4420 -1.0120
H -0.7447 -2.1366 0.3424
H -0.5955 0.6559 -0.9596
H 1.8478 -0.3530 -0.3468
H 0.4223 -0.7942 1.9979
H 3.2050 1.3719 0.3686
H 2.4839 2.6075 1.4235
H 2.7370 0.9560 2.0314

18
CO/C=C/[C@H](O)OC conformer 3, 1.00 kcal/mol
C 2.4795 2.0258 -0.5516
O 2.6658 0.9327 0.3286
C 1.6167 0.0933 0.4475
C 0.4339 0.1685 -0.1658
C -0.6116 -0.8668 0.0737
O -0.7594 -1.7632 -1.0074
O -1.8088 -0.1874 0.3366
C -2.8428 -1.0513 0.7737
H 3.3978 2.6011 -0.5206
H 1.6424 2.6452 -0.2260
H 2.2954 1.6757 -1.5686
H 1.8446 -0.7066 1.1389
H 0.1763 0.9658 -0.8490
H -0.3484 -1.5079 0.9204
H -0.8339 -1.2390 -1.8092
H -3.7127 -0.4295 0.9603
H -2.5552 -1.5565 1.6998
H -3.0796 -1.7999 0.0187

18
CO/C=C/[C@H](O)OC conformer 4, 1.26 kcal/mol
C -0.6327 -2.3104 1.6629
O -1.0989 -2.2054 0.3319
C -0.9819 -0.9873 -0.2398
C -0.4922 0.1224 0.3180
C -0.4201 1.4264 -0.4134
O -0.7946 1.2219 -1.7533
O 0.8475 2.0324 -0.3159
C 1.9157 1.2325 -0.7999
H -0.7820 -3.3434 1.9574
H -1.1966 -1.6518 2.3257
H 0.4275 -2.0584 1.7231
H -1.3455 -0.9950 -1.2553
H -0.1339 0.1479 1.3366
H -1.0802 2.1614 0.0525
H -0.8360 2.0865 -2.1672
H 1.7427 0.9237 -1.8305
H 2.8049 1.8528 -0.7494
H 2.0564 0.3439 -0.1833

**CO/C=C/[C@H](O)OC(F)(F)F**

{"conformer": "1", "shape": "C1-O2-C3-C4 0°; C3-C4-C5-O6 -126°; C4-C5-O6-H18 178°; C4-C5-O7-C8 -151°; C5-O7-C8-F9 -53°", "relative_energy_kcal_per_mol": 0.00}
{"conformer": "2", "shape": "C1-O2-C3-C4 0°; C3-C4-C5-O6 -6°; C4-C5-O6-H18 173°; C4-C5-O7-C8 -149°; C5-O7-C8-F9 -171°", "relative_energy_kcal_per_mol": 0.02}
{"conformer": "3", "shape": "C1-O2-C3-C4 -1°; C3-C4-C5-O6 126°; C4-C5-O6-H18 -48°; C4-C5-O7-C8 -145°; C5-O7-C8-F9 -58°", "relative_energy_kcal_per_mol": 0.27}
{"conformer": "4", "shape": "C1-O2-C3-C4 -1°; C3-C4-C5-O6 -20°; C4-C5-O6-H18 -53°; C4-C5-O7-C8 -147°; C5-O7-C8-F9 65°", "relative_energy_kcal_per_mol": 0.44}
{"conformer": "5", "shape": "C1-O2-C3-C4 -2°; C3-C4-C5-O6 -14°; C4-C5-O6-H18 -55°; C4-C5-O7-C8 51°; C5-O7-C8-F9 40°", "relative_energy_kcal_per_mol": 1.91}

18
CO/C=C/[C@H](O)OC(F)(F)F conformer 1, 0.00 kcal/mol
C 2.3891 1.7820 1.3841
O 2.3786 0.3638 1.4080
C 1.4209 -0.2246 0.6727
C 0.4826 0.3671 -0.0701
C -0.4866 -0.4583 -0.8249
O -0.4639 -0.0791 -2.1582
O -1.8090 -0.1945 -0.2677
C -2.6710 -1.2058 -0.3536
F -2.7834 -1.6829 -1.6122
F -2.3223 -2.2547 0.4020
F -3.8616 -0.7953 0.0360
H 3.2164 2.0886 2.0136
H 2.5396 2.1466 0.3673
H 1.4533 2.1798 1.7787
H 1.4887 -1.3020 0.7443
H 0.3833 1.4370 -0.1707
H -0.2892 -1.5242 -0.6982
H -1.0653 -0.6435 -2.6509

18
CO/C=C/[C@H](O)OC(F)(F)F conformer 2, 0.02 kcal/mol
C 0.2360 1.6256 2.8214
O -0.9748 1.7330 2.0941
C -0.9980 1.1195 0.8970
C -0.0039 0.4344 0.3256
C -0.1618 -0.1882 -1.0149
O -1.4629 -0.0647 -1.4649
O 0.1897 -1.5955 -0.8576
C 0.7317 -2.1626 -1.9357
F 0.8316 -3.4622 -1.7389
F 1.9526 -1.6873 -2.2145
F -0.0036 -1.9623 -3.0498
H 0.0860 2.1721 3.7454
H 1.0620 2.0658 2.2607
H 0.4624 0.5811 3.0402
H -1.9524 1.2402 0.4088
H 0.9588 0.2955 0.7914
H 0.5477 0.2269 -1.7349
H -1.5010 -0.3713 -2.3735

18
CO/C=C/[C@H](O)OC(F)(F)F conformer 3, 0.27 kcal/mol
C 1.3782 2.3045 1.7775
O 1.8248 0.9863 1.5142
C 1.0233 0.2319 0.7405
C -0.1508 0.5897 0.2101
C -0.9852 -0.3253 -0.6255
O -2.2816 -0.4439 -0.1410
O -0.3386 -1.6118 -0.6588
C -0.4462 -2.2901 -1.8102
F -1.7081 -2.5120 -2.1732
F 0.1592 -3.4556 -1.6581
F 0.1390 -1.6472 -2.8297
H 2.1331 2.7611 2.4073
H 0.4199 2.2916 2.2991
H 1.2780 2.8694 0.8497
H 1.4451 -0.7480 0.5804
H -0.5780 1.5697 0.3599
H -1.0870 0.0359 -1.6473
H -2.2252 -0.6063 0.8053

18
CO/C=C/[C@H](O)OC(F)(F)F conformer 4, 0.44 kcal/mol
C 0.7932 -2.9903 0.8209
O 1.5748 -1.9382 1.3608
C 1.2619 -0.6971 0.9478
C 0.3092 -0.3475 0.0777
C 0.0962 1.0837 -0.2986
O 0.6093 1.9969 0.6039
O -1.3392 1.2350 -0.4217
C -1.7565 2.1165 -1.3425
F -1.4362 1.7312 -2.5866
F -1.2432 3.3346 -1.1788
F -3.0734 2.2020 -1.2671
H 1.1638 -3.9030 1.2732
H 0.9080 -3.0405 -0.2628
H -0.2603 -2.8534 1.0687
H 1.9026 0.0386 1.4124
H -0.3200 -1.0682 -0.4207
H 0.5436 1.3293 -1.2607
H 0.2664 1.7705 1.4741

**CO/C=C\[C@H](O)OC(F)(F)F**

{"conformer": "1", "shape": "C1-O2-C3-C4 -164°; C3-C4-C5-O6 28°; C4-C5-O6-H18 -37°; C4-C5-O7-C8 -148°; C5-O7-C8-F9 -57°", "relative_energy_kcal_per_mol": 0.00}
{"conformer": "2", "shape": "C1-O2-C3-C4 178°; C3-C4-C5-O6 -139°; C4-C5-O6-H18 175°; C4-C5-O7-C8 -152°; C5-O7-C8-F9 -53°", "relative_energy_kcal_per_mol": 0.20}
{"conformer": "3", "shape": "C1-O2-C3-C4 -176°; C3-C4-C5-O6 -130°; C4-C5-O6-H18 175°; C4-C5-O7-C8 -150°; C5-O7-C8-F9 -172°", "relative_energy_kcal_per_mol": 0.22}
{"conformer": "4", "shape": "C1-O2-C3-C4 -165°; C3-C4-C5-O6 -132°; C4-C5-O6-H18 179°; C4-C5-O7-C8 -102°; C5-O7-C8-F9 179°", "relative_energy_kcal_per_mol": 1.07}

18
CO/C=C\[C@H](O)OC(F)(F)F conformer 1, 0.00 kcal/mol
C 0.2725 -0.9057 3.0649
O 0.2307 -0.3867 1.7407
C -0.9137 -0.6748 1.0630
C -1.0137 -0.5615 -0.2601
C 0.0946 -0.1528 -1.1797
O 1.3639 -0.4446 -0.7375
O -0.0760 1.2828 -1.3690
C 0.2921 1.7592 -2.5643
F 1.5623 1.4990 -2.8726
F 0.1234 3.0716 -2.5600
F -0.4512 1.2516 -3.5620
H 1.1804 -0.5253 3.5192
H -0.5922 -0.5619 3.6325
H 0.2958 -1.9948 3.0494
H -1.7543 -0.9797 1.6751
H -1.9804 -0.7436 -0.7035
H -0.0209 -0.6245 -2.1531
H 1.3867 -0.3084 0.2169

18
CO/C=C\[C@H](O)OC(F)(F)F conformer 2, 0.20 kcal/mol
C 1.7687 2.2837 1.1767
O 1.0716 1.1685 0.6417
C 0.7243 1.3040 -0.6589
C 0.1072 0.3363 -1.3343
C -0.2410 -0.9706 -0.7265
O 0.0201 -1.9684 -1.6520
O -1.6673 -0.9370 -0.4227
C -2.0450 -1.7053 0.5976
F -1.6263 -2.9831 0.4654
F -3.3625 -1.7139 0.6674
F -1.5668 -1.2866 1.7744
H 1.9617 2.0571 2.2193
H 1.1618 3.1867 1.1075
H 2.7142 2.4356 0.6555
H 0.9732 2.2510 -1.1233
H -0.1578 0.4907 -2.3682
H 0.2859 -1.1278 0.2141
H -0.1220 -2.8209 -1.2337

18
CO/C=C\[C@H](O)OC(F)(F)F conformer 3, 0.22 kcal/mol
C 0.3770 -1.8277 2.5331
O 0.3373 -0.8475 1.5068
C -0.8611 -0.2340 1.3706
C -1.1021 0.6567 0.4105
C -0.0883 1.0514 -0.5966
O -0.0316 2.4354 -0.6517
O -0.5384 0.5273 -1.8810
C 0.4363 0.2191 -2.7345
F -0.0926 -0.0792 -3.9058
F 1.1741 -0.8219 -2.3323
F 1.3048 1.2372 -2.9152
H 1.3936 -2.2035 2.5626
H 0.1235 -1.3877 3.4982
H -0.3074 -2.6468 2.3112
H -1.6198 -0.5017 2.0969
H -2.0706 1.1279 0.3516
H 0.8822 0.6051 -0.3839
H 0.6831 2.6899 -1.2406

18
CO/C=C\[C@H](O)OC(F)(F)F conformer 4, 1.07 kcal/mol
C -2.6322 0.4080 1.1817
O -1.6205 0.1554 0.2181
C -1.0304 -1.0556 0.3411
C 0.1123 -1.3588 -0.2727
C 0.8654 -0.3874 -1.1029
O 1.1963 -0.9911 -2.3020
O 2.1299 -0.0530 -0.4481
C 2.1611 1.1194 0.1867
F 3.3552 1.2722 0.7326
F 1.2420 1.2199 1.1532
F 1.9501 2.1575 -0.6406
H -3.0659 1.3696 0.9310
H -3.4045 -0.3614 1.1409
H -2.2072 0.4492 2.1846
H -1.5542 -1.7796 0.9552
H 0.5244 -2.3508 -0.1725
H 0.3117 0.5400 -1.2407
H 1.6664 -0.3536 -2.8454